## Enthalpies of isomers (computed, isolated molecules, 298.15 K)

### C6H6OS (±0.8 kJ/mol)

isomer                    ΔH relative to the lowest isomer listed (kJ/mol)
C#C[C@@H]1C=C1[S@@](C)=O  0
C#C[C@@H]1C=C1[S@](C)=O   4

### C5HN3S (±1.7 kJ/mol)

isomer           ΔH relative to the lowest isomer listed (kJ/mol)
N#Cc1csc(C#N)n1  0
N#CC#Cc1cnns1    198
C#Cc1nnsc1C#N    211

### C5H9NO2S (±1.7 kJ/mol)

isomer                 ΔH relative to the lowest isomer listed (kJ/mol)
O=C(O)N1CC[C@@H](S)C1  0
O=CN1CCO[C@@H](S)C1    102
NC(=O)CSC[C@@H]1CO1    142
O=C[C@@H]1CN(S)CCO1    203